Computed electron affinities of radicals (gas phase, 298.15 K, ±0.5 kcal/mol):

radical: anion | electron affinity (kcal/mol)
CC(C)(C)C1CCCC(C(N)=O)[N]1: CC(C)(C)C1CCCC(C(N)=O)[N-]1 | 35.5
[N-]=[N+]=CC(=O)[CH]Cl: [N-]=[N+]=CC(=O)[CH-]Cl | 49.6
C=CC1[CH]C(=O)N(Br)C1: C=CC1[CH-]C(=O)N(Br)C1 | 50.3
NC(=O)c1cc([S])n[nH]1: NC(=O)c1cc([S-])n[nH]1 | 56.6
CC(C)(C)C1CCCC(C([NH])=O)N1: CC(C)(C)C1CCCC(C([NH-])=O)N1 | 71.8
COC(=O)C1=NC(c2ccccc2)=C[N]1: COC(=O)c1nc(-c2ccccc2)c[n-]1 | 73.3
NC(=O)C1=CC(S)=N[N]1: NC(=O)c1cc(S)n[n-]1 | 76.5
[NH]C(=O)c1cc(S)n[nH]1: [NH-]C(=O)c1cc(S)n[nH]1 | 81.3